# Hydration of the carbonyl group with O by substituent (calculated, gas phase, 298.15 K, ±3 kJ/mol)

{"substituent": "difluoromethyl", "molecule": "O=C(CC(F)F)CC(O)[SiH3]", "product": "OC([SiH3])CC(O)(O)CC(F)F", "reaction_enthalpy_kj_per_mol": -32}
{"substituent": "methylthio", "molecule": "CSCC(=O)CC(O)[SiH3]", "product": "CSCC(O)(O)CC(O)[SiH3]", "reaction_enthalpy_kj_per_mol": -26}
{"substituent": "acetoxy", "molecule": "CC(=O)OCC(=O)CC(O)[SiH3]", "product": "CC(=O)OCC(O)(O)CC(O)[SiH3]", "reaction_enthalpy_kj_per_mol": -25}
{"substituent": "cyanomethyl", "molecule": "N#CCCC(=O)CC(O)[SiH3]", "product": "N#CCCC(O)(O)CC(O)[SiH3]", "reaction_enthalpy_kj_per_mol": -23}
{"substituent": "4-methoxyphenyl", "molecule": "COc1ccc(CC(=O)CC(O)[SiH3])cc1", "product": "COc1ccc(CC(O)(O)CC(O)[SiH3])cc1", "reaction_enthalpy_kj_per_mol": -23}
{"substituent": "H", "molecule": "CC(=O)CC(O)[SiH3]", "product": "CC(O)(O)CC(O)[SiH3]", "reaction_enthalpy_kj_per_mol": -19}